**Heats of reaction (calculated, isolated molecules, 298.15 K, ±0.7 kcal/mol)**

reaction: type | ΔH (kcal/mol) | ΔG (kcal/mol)
- CC1OC1C + COC → COCC1OC1C + C: reverse of the exchange of groups with methane | -4.1 | -2.9
- COCC(O)C(C)O → COCC1OC1C + O: reverse of the opening of the epoxide with water | 23.9 | 12.5
- CC(CCl)CS(=O)(=O)NCN + Cl → CC(C)CS(=O)(=O)NCN + ClCl: reverse of the chlorination of a saturated carbon | 27.9 | 26.9
- CC + CCCS(=O)(=O)NCN → CC(C)CS(=O)(=O)NCN + C: reverse of the exchange of groups with methane | -3.7 | -2.3
- Nc1ccc(C=CCOCCBr)cc1 → C=COCC=Cc1ccc(N)cc1 + Br: reverse of the addition of hydrogen bromide to the C=C bond | 12.0 | 1.2
- C=COCC=Cc1ccc(N)cc1Cl + Cl → C=COCC=Cc1ccc(N)cc1 + ClCl: reverse of the chlorination of the aromatic ring | 29.1 | 28.4
- CSCC(=O)OC(C)CN + 2 O → CSCC(=O)OC(C)C[N+](=O)[O-] + 3 [H][H]: reverse of the reduction of the nitro group with hydrogen | 105.2 | 102.0
- CC(C[N+](=O)[O-])OC(=O)CSCCl + Cl → CSCC(=O)OC(C)C[N+](=O)[O-] + ClCl: reverse of the chlorination of a saturated carbon | 27.4 | 25.9
- CN(C)CC(=O)Nc1ccc(Cl)c(N)c1 + Cl → CN(C)CC(=O)Nc1cccc(N)c1 + ClCl: reverse of the chlorination of the aromatic ring | 30.5 | 29.7
- CN(C)CC(=O)Nc1cc(N)ccc1[N+](=O)[O-] + O → CN(C)CC(=O)Nc1cccc(N)c1 + O[N+](=O)[O-]: reverse of the nitration of the aromatic ring with nitric acid | 32.4 | 30.6
- CC(N)CC(=O)O + CCc1ccccc1 → NC(CCc1ccccc1)CC(=O)O + C: reverse of the exchange of groups with methane | -3.1 | 0.8
- NC(CC(=O)O)C(Cl)Cc1ccccc1 + Cl → NC(CCc1ccccc1)CC(=O)O + ClCl: reverse of the chlorination of a saturated carbon | 30.8 | 31.0
- O=C=NCCc1ccc(Cl)cc1 + Cl → O=C=NCCc1ccccc1 + ClCl: reverse of the chlorination of the aromatic ring | 29.2 | 28.6
- O=C=NC(Cl)Cc1ccccc1 + Cl → O=C=NCCc1ccccc1 + ClCl: reverse of the chlorination of a saturated carbon | 29.4 | 28.3
- C=Cc1cscc1C(C)=NC + O → C=Cc1cscc1C(C)=O + CN: reverse of the imine formation with methylamine | 0.1 | -1.1
- CC(=O)c1cscc1C(C)O → C=Cc1cscc1C(C)=O + O: reverse of the addition of water to the C=C bond | 13.0 | 1.0